# Vibrations of CC(=O)N1CC[C@H](OC(F)(F)F)C[C@H]2CNC[C@]3(N)CCS[C@@]213, C14H22F3N3O2S, computed (isolated molecules, harmonic)

Vibrational wavenumbers, cm⁻¹: 27, 42, 54, 77, 85, 129, 137, 156, 179, 194, 201, 214, 225, 233, 252, 259, 286, 313, 327, 347, 361, 378, 415, 421, 428, 454, 459, 477, 485, 495, 514, 535, 550, 590, 593, 618, 630, 636, 659, 684, 708, 716, 780, 797, 821, 828, 856, 874, 882, 922, 938, 944, 955, 970, 977, 1004, 1006, 1021, 1036, 1037, 1056, 1058, 1066, 1092, 1128, 1131, 1148, 1166, 1169, 1176, 1189, 1195, 1207, 1218, 1237, 1253, 1277, 1284, 1294, 1295, 1313, 1322, 1330, 1338, 1347, 1351, 1357, 1378, 1387, 1396, 1396, 1407, 1433, 1438, 1444, 1478, 1481, 1482, 1488, 1496, 1500, 1501, 1512, 1518, 1545, 1626, 1722, 2978, 2985, 3038, 3048, 3048, 3053, 3053, 3067, 3078, 3082, 3095, 3103, 3116, 3130, 3133, 3143, 3154, 3161, 3168, 3525, 3538, 3625
Zero-point energy: 234.7 kcal/mol
Entropy at 298.15 K (vibrations below 60 cm^-1 counted as 60): 611.0 J/(mol K)
Rotational constants (GHz): 0.428, 0.181, 0.161